Heats of reaction, calculated (isolated molecules, 298.15 K, ±0.7 kcal/mol)

reaction	type	ΔH (kcal/mol)
OCCC(Br)CCc1ccco1 → O=CCC(Br)CCc1ccco1 + [H][H] (hydrogen)	loss of hydrogen from the alcohol	17.9
NC(C=O)C(=O)NCO → NC(C=O)C(=O)NC=O + [H][H] (hydrogen)	loss of hydrogen from the alcohol	11.1
NC1CCN(C=O)C(=O)C1 + ClCl (chlorine) → NC1CC(=O)N(C=O)C(Cl)C1 + Cl (hydrogen chloride)	chlorination of a saturated carbon	-29.8
CC#Cc1cnco1 + [H][H] (hydrogen) → CC=Cc1cnco1	hydrogenation of the C#C bond to C=C	-41.9
CC(=O)CC(=O)OC(=O)CBr + CO (methanol) → COC(C)(O)CC(=O)OC(=O)CBr	addition of methanol to the carbonyl group	-9.8
NCCNC(=O)NCc1ccccc1 + C (methane) → CCNC(=O)NCc1ccccc1 + CN (methylamine)	exchange of groups with methane	6.3
CC(=O)Oc1nc2ccc(N(C)C)cc2[nH]1 + O[N+](=O)[O-] (nitric acid) → CC(=O)Oc1nc2c([N+](=O)[O-])cc(N(C)C)cc2[nH]1 + O (water)	nitration of the aromatic ring with nitric acid	-26.9
Clc1ncsn1 + ClCl (chlorine) → Clc1nsc(Cl)n1 + Cl (hydrogen chloride)	chlorination of the aromatic ring	-26.0
CC(=O)Oc1cc(C)ccn1 + O[N+](=O)[O-] (nitric acid) → CC(=O)Oc1nccc(C)c1[N+](=O)[O-] + O (water)	nitration of the aromatic ring with nitric acid	-24.4
COc1ccc(C(Cc2cccs2)C(=O)O)cc1 + CN (methylamine) → CNC(=O)C(Cc1cccs1)c1ccc(OC)cc1 + O (water)	condensation of the acid with methylamine	-7.8
COc1ccc(C(=O)N=[N+]=[N-])cc1 + [H][H] (hydrogen) → COc1ccc(C(N)=O)cc1 + N#N (nitrogen)	reduction of the azide with hydrogen	-81.0